Conformers (calculated, gas phase, atoms numbered as in the SMILES, hydrogens last, ±0.004 eV)

C[C@@]1(N)CCN[C@@]1(C=O)C(=O)[C@@H]1CCCC[C@H]1C#N

{"conformer": "1", "shape": "C1-C2-N3-H23 -48°; N6-C7-C8-O9 -5°; N6-C7-C10-O11 -168°; C7-C10-C12-C13 -88°; C10 on C12 equatorial; C18 on C17 equatorial; hydrogen bond N6-H···O9 2.17 Å", "energy_above_the_lowest_ev": 0.000}
{"conformer": "2", "shape": "C1-C2-N3-H23 -55°; N6-C7-C8-O9 -4°; N6-C7-C10-O11 175°; C7-C10-C12-C13 -72°; C10 on C12 axial; C18 on C17 axial; hydrogen bond N6-H···O9 2.18 Å", "energy_above_the_lowest_ev": 0.000}
{"conformer": "3", "shape": "C1-C2-N3-H23 -50°; N6-C7-C8-O9 -171°; N6-C7-C10-O11 24°; C7-C10-C12-C13 -133°; C10 on C12 equatorial; C18 on C17 equatorial; hydrogen bond N6-H···O11 2.12 Å", "energy_above_the_lowest_ev": 0.142}
{"conformer": "4", "shape": "C1-C2-N3-H23 56°; N6-C7-C8-O9 177°; N6-C7-C10-O11 26°; C7-C10-C12-C13 -134°; C10 on C12 equatorial; C18 on C17 equatorial", "energy_above_the_lowest_ev": 0.154}
{"conformer": "5", "shape": "C1-C2-N3-H23 72°; N6-C7-C8-O9 3°; N6-C7-C10-O11 -172°; C7-C10-C12-C13 63°; C10 on C12 equatorial; C18 on C17 equatorial; hydrogen bond N6-H···O9 2.10 Å", "energy_above_the_lowest_ev": 0.232}

CC(C)C[C@@H](O)[C@@H](O)P(C)C

{"conformer": "1", "shape": "C1-C2-C4-C5 -59°; C2-C4-C5-O6 174°; C4-C5-O6-H22 64°; C4-C5-C7-O8 180°; C5-C7-O8-H24 37°; hydrogen bond O8-H···O6 2.15 Å", "energy_above_the_lowest_ev": 0.000}
{"conformer": "2", "shape": "C1-C2-C4-C5 -58°; C2-C4-C5-O6 -179°; C4-C5-O6-H22 43°; C4-C5-C7-O8 -179°; C5-C7-O8-H24 40°; hydrogen bond O8-H···O6 2.18 Å", "energy_above_the_lowest_ev": 0.027}
{"conformer": "3", "shape": "C1-C2-C4-C5 60°; C2-C4-C5-O6 52°; C4-C5-O6-H22 85°; C4-C5-C7-O8 -71°; C5-C7-O8-H24 76°; hydrogen bond O6-H···O8 2.22 Å", "energy_above_the_lowest_ev": 0.046}
{"conformer": "4", "shape": "C1-C2-C4-C5 -179°; C2-C4-C5-O6 88°; C4-C5-O6-H22 -65°; C4-C5-C7-O8 178°; C5-C7-O8-H24 45°; hydrogen bond O8-H···O6 2.20 Å", "energy_above_the_lowest_ev": 0.048}
{"conformer": "5", "shape": "C1-C2-C4-C5 172°; C2-C4-C5-O6 77°; C4-C5-O6-H22 170°; C4-C5-C7-O8 60°; C5-C7-O8-H24 -74°", "energy_above_the_lowest_ev": 0.086}

CC(C)C[C@@H](O)[C@H](O)P(C)C

{"conformer": "1", "shape": "C1-C2-C4-C5 -178°; C2-C4-C5-O6 57°; C4-C5-O6-H22 -179°; C4-C5-C7-O8 -66°; C5-C7-O8-H24 -37°; hydrogen bond O8-H···O6 2.20 Å", "energy_above_the_lowest_ev": 0.000}
{"conformer": "2", "shape": "C1-C2-C4-C5 -64°; C2-C4-C5-O6 80°; C4-C5-O6-H22 -179°; C4-C5-C7-O8 -65°; C5-C7-O8-H24 -38°; hydrogen bond O8-H···O6 2.20 Å", "energy_above_the_lowest_ev": 0.063}
{"conformer": "3", "shape": "C1-C2-C4-C5 -174°; C2-C4-C5-O6 -73°; C4-C5-O6-H22 -66°; C4-C5-C7-O8 -180°; C5-C7-O8-H24 43°; hydrogen bond O8-H···O6 2.13 Å", "energy_above_the_lowest_ev": 0.085}
{"conformer": "4", "shape": "C1-C2-C4-C5 -177°; C2-C4-C5-O6 51°; C4-C5-O6-H22 165°; C4-C5-C7-O8 -176°; C5-C7-O8-H24 -70°; hydrogen bond O6-H···O8 2.18 Å", "energy_above_the_lowest_ev": 0.087}
{"conformer": "5", "shape": "C1-C2-C4-C5 -177°; C2-C4-C5-O6 53°; C4-C5-O6-H22 169°; C4-C5-C7-O8 -172°; C5-C7-O8-H24 -169°; hydrogen bond O6-H···O8 2.09 Å", "energy_above_the_lowest_ev": 0.113}